Relaxed molecules, computed positions (Å). Atoms in the order of the SMILES, hydrogens last

N#CC/C=C(/O)C[N+](=O)[O-]

Bonds of each atom but hydrogen, with their lengths:
N1: C2 1.15
C2: N1 1.15, C3 1.47
C3: C2 1.47, C4 1.51, H11 1.09, H12 1.10
C4: C3 1.51, C5 1.33, H13 1.08
C5: C4 1.33, O6 1.35, C7 1.50
O6: C5 1.35, H14 0.97
C7: C5 1.50, N8 1.50, H15 1.08, H16 1.09
N8: C7 1.50, O9 1.24, O10 1.21
O9: N8 1.24
O10: N8 1.21

Double bonds: C4=C5, N8=O9
Triple bond: N1#C2

Angles: N1–C2–C3 179°, C2–C3–C4 112°, C3–C4–C5 126°, C4–C5–O6 119°, C4–C5–C7 124°, O6–C5–C7 116°, C5–C7–N8 110°, C7–N8–O9 116°, C7–N8–O10 119°, O9–N8–O10 125°

16
N#CC/C=C(/O)C[N+](=O)[O-]
N -0.99 -1.00 -3.60
C -0.68 -0.23 -2.80
C -0.30 0.73 -1.76
C -1.07 0.52 -0.48
C -0.62 -0.08 0.62
O -1.45 -0.23 1.68
C 0.74 -0.70 0.75
N 1.51 -0.03 1.85
O 1.01 -0.08 2.98
O 2.56 0.50 1.58
H 0.78 0.66 -1.61
H -0.49 1.74 -2.14
H -2.10 0.86 -0.47
H -0.90 -0.32 2.48
H 1.34 -0.62 -0.14
H 0.64 -1.74 1.06

C#CC/C=C/S[C@@H](C=C)CF

Bonds of each atom but hydrogen, with their lengths:
C1: C2 1.21, H12 1.06
C2: C1 1.21, C3 1.46
C3: C2 1.46, C4 1.51, H13 1.10, H14 1.09
C4: C3 1.51, C5 1.33, H15 1.08
C5: C4 1.33, S6 1.76, H16 1.08
S6: C5 1.76, C7 1.82
C7: S6 1.82, C8 1.51, C10 1.51, H17 1.09
C8: C7 1.51, C9 1.33, H18 1.09
C9: C8 1.33, H19 1.08, H20 1.08
C10: C7 1.51, F11 1.40, H21 1.09, H22 1.09
F11: C10 1.40

Double bonds: C4=C5, C8=C9
Triple bond: C1#C2

Angles: C1–C2–C3 180°, C2–C3–C4 114°, C3–C4–C5 124°, C4–C5–S6 122°, C5–S6–C7 99°, S6–C7–C8 112°, S6–C7–C10 109°, C8–C7–C10 111°, C7–C8–C9 127°, C7–C10–F11 109°

22
C#CC/C=C/S[C@@H](C=C)CF
C -0.13 -3.14 2.71
C 0.75 -2.98 1.90
C 1.82 -2.78 0.92
C 1.74 -1.47 0.18
C 0.86 -0.51 0.45
S 0.92 1.06 -0.34
C -0.87 1.35 -0.50
C -1.17 2.79 -0.82
C -0.31 3.80 -0.81
C -1.42 0.43 -1.57
F -2.81 0.56 -1.62
H -0.90 -3.29 3.42
H 1.78 -3.60 0.19
H 2.78 -2.86 1.42
H 2.48 -1.33 -0.60
H 0.11 -0.64 1.22
H -1.33 1.09 0.45
H -2.21 2.97 -1.08
H -0.63 4.80 -1.07
H 0.73 3.67 -0.55
H -1.19 -0.61 -1.35
H -1.02 0.70 -2.55

O=C(/C=C\CF)CCc1ccccc1

Bonds of each atom but hydrogen, with their lengths:
O1: C2 1.22
C2: O1 1.22, C3 1.48, C7 1.51
C3: C2 1.48, C4 1.33, H15 1.09
C4: C3 1.33, C5 1.50, H16 1.08
C5: C4 1.50, F6 1.39, H17 1.09, H18 1.09
F6: C5 1.39
C7: C2 1.51, C8 1.52, H19 1.10, H20 1.10
C8: C7 1.52, C9 1.51, H21 1.09, H22 1.09
C9: C8 1.51, C10 1.39, C14 1.39
C10: C9 1.39, C11 1.39, H23 1.08
C11: C10 1.39, C12 1.39, H24 1.08
C12: C11 1.39, C13 1.40, H25 1.08
C13: C12 1.40, C14 1.39, H26 1.08
C14: C9 1.39, C13 1.39, H27 1.09

Double bonds: O1=C2, C3=C4
Aromatic bonds: C9:C10, C9:C14, C10:C11, C11:C12, C12:C13, C13:C14

Angles: O1–C2–C3 121°, O1–C2–C7 122°, C3–C2–C7 117°, C2–C3–C4 123°, C3–C4–C5 126°, C4–C5–F6 108°, C2–C7–C8 114°, C7–C8–C9 113°, C8–C9–C10 121°, C8–C9–C14 120°, C10–C9–C14 119°, C9–C10–C11 121°, C10–C11–C12 120°, C11–C12–C13 119°, C12–C13–C14 120°, C9–C14–C13 121°

27
O=C(/C=C\CF)CCc1ccccc1
O -0.54 -1.11 -1.34
C 0.05 -1.56 -0.37
C -0.54 -2.64 0.45
C -1.73 -3.18 0.19
C -2.64 -2.81 -0.94
F -3.76 -3.63 -0.88
C 1.43 -1.09 0.02
C 1.87 0.19 -0.68
C 1.19 1.42 -0.13
C 0.06 1.96 -0.74
C -0.57 3.08 -0.20
C -0.09 3.66 0.97
C 1.04 3.12 1.59
C 1.66 2.01 1.04
H 0.04 -2.99 1.30
H -2.11 -3.97 0.82
H -2.97 -1.77 -0.86
H -2.17 -2.94 -1.91
H 1.46 -0.96 1.11
H 2.12 -1.91 -0.21
H 2.95 0.30 -0.57
H 1.66 0.10 -1.75
H -0.33 1.50 -1.64
H -1.44 3.49 -0.69
H -0.58 4.53 1.39
H 1.42 3.57 2.49
H 2.54 1.60 1.53

COC(=O)/C=C/C=C/C=C\C(C)=O

Bonds of each atom but hydrogen, with their lengths:
C1: O2 1.43, H14 1.08, H15 1.09, H16 1.08
O2: C1 1.43, C3 1.35
C3: O2 1.35, O4 1.20, C5 1.48
O4: C3 1.20
C5: C3 1.48, C6 1.34, H17 1.08
C6: C5 1.34, C7 1.44, H18 1.09
C7: C6 1.44, C8 1.35, H19 1.08
C8: C7 1.35, C9 1.44, H20 1.08
C9: C8 1.44, C10 1.35, H21 1.08
C10: C9 1.35, C11 1.49, H22 1.07
C11: C10 1.49, C12 1.51, O13 1.22
C12: C11 1.51, H23 1.09, H24 1.08, H25 1.09
O13: C11 1.22

Double bonds: C3=O4, C5=C6, C7=C8, C9=C10, C11=O13

Angles: C1–O2–C3 115°, O2–C3–O4 123°, O2–C3–C5 111°, O4–C3–C5 126°, C3–C5–C6 121°, C5–C6–C7 124°, C6–C7–C8 123°, C7–C8–C9 121°, C8–C9–C10 127°, C9–C10–C11 126°, C10–C11–C12 115°, C10–C11–O13 124°, C12–C11–O13 121°

25
COC(=O)/C=C/C=C/C=C\C(C)=O
C -1.59 5.54 -1.94
O -1.88 4.15 -1.76
C -0.89 3.44 -1.19
O 0.16 3.92 -0.86
C -1.27 2.02 -1.05
C -0.44 1.14 -0.48
C -0.75 -0.25 -0.30
C 0.10 -1.13 0.28
C -0.26 -2.52 0.43
C 0.48 -3.50 1.00
C 1.83 -3.34 1.60
C 2.44 -4.60 2.16
O 2.43 -2.28 1.64
H -0.74 5.66 -2.60
H -1.36 6.00 -0.98
H -2.48 5.97 -2.37
H -2.25 1.73 -1.41
H 0.53 1.50 -0.13
H -1.71 -0.60 -0.66
H 1.06 -0.80 0.65
H -1.23 -2.80 0.04
H 0.07 -4.49 1.03
H 1.78 -5.02 2.92
H 3.41 -4.38 2.58
H 2.53 -5.35 1.37

CSC(=O)CCC(=O)C=O

Bonds of each atom but hydrogen, with their lengths:
C1: S2 1.80, H11 1.09, H12 1.08, H13 1.09
S2: C1 1.80, C3 1.77
C3: S2 1.77, O4 1.21, C5 1.51
O4: C3 1.21
C5: C3 1.51, C6 1.51, H14 1.09, H15 1.10
C6: C5 1.51, C7 1.51, H16 1.09, H17 1.09
C7: C6 1.51, O8 1.21, C9 1.52
O8: C7 1.21
C9: C7 1.52, O10 1.20, H18 1.10
O10: C9 1.20

Double bonds: C3=O4, C7=O8, C9=O10

Angles: C1–S2–C3 99°, S2–C3–O4 123°, S2–C3–C5 114°, O4–C3–C5 122°, C3–C5–C6 110°, C5–C6–C7 110°, C6–C7–O8 123°, C6–C7–C9 118°, O8–C7–C9 118°, C7–C9–O10 123°

18
CSC(=O)CCC(=O)C=O
C -2.90 -1.66 0.67
S -1.21 -2.26 0.77
C -0.38 -0.80 0.22
O -0.96 0.20 -0.13
C 1.13 -0.90 0.23
C 1.73 0.23 -0.58
C 1.37 1.56 0.03
O 1.48 1.80 1.21
C 0.88 2.67 -0.89
O 0.93 2.60 -2.09
H -3.12 -1.35 -0.35
H -3.54 -2.48 0.96
H -3.04 -0.82 1.35
H 1.46 -0.84 1.27
H 1.44 -1.88 -0.15
H 1.40 0.21 -1.62
H 2.82 0.15 -0.58
H 0.52 3.56 -0.35

OCc1ccno1

Bonds of each atom but hydrogen, with their lengths:
O1: C2 1.42, H8 0.96
C2: O1 1.42, C3 1.48, H9 1.09, H10 1.09
C3: C2 1.48, C4 1.36, O7 1.35
C4: C3 1.36, C5 1.42, H11 1.07
C5: C4 1.42, N6 1.31, H12 1.07
N6: C5 1.31, O7 1.39
O7: C3 1.35, N6 1.39

Aromatic bonds: C3:C4, C3:O7, C4:C5, C5:N6, N6:O7

Angles: O1–C2–C3 113°, C2–C3–C4 135°, C2–C3–O7 116°, C4–C3–O7 110°, C3–C4–C5 103°, C4–C5–N6 112°, C5–N6–O7 105°, C3–O7–N6 109°

12
OCc1ccno1
O 0.14 0.91 -2.22
C 0.90 0.20 -1.25
C 0.16 0.00 0.02
C -0.36 -1.08 0.66
C -0.96 -0.52 1.82
N -0.82 0.78 1.87
O -0.10 1.12 0.73
H -0.09 1.76 -1.85
H 1.12 -0.77 -1.69
H 1.84 0.71 -1.05
H -0.33 -2.10 0.34
H -1.49 -1.02 2.61